Reaction enthalpies from bond strengths (computed, gas phase, 298.15 K, bond dissociation enthalpies in kJ/mol, ±2 kJ/mol)

CCC=CCS + O (water) -> OCC=CCS + C (methane)
Broken: C-C in CCC=CCS 313, O-H in O (water) 496
Formed: C-O in OCC=CCS 330, C-H in C (methane) 438
ΔH = 809 - 768 = 41 kJ/mol

COCC=CCS + Br (hydrogen bromide) -> SCBr + C=CCOC
Broken: C-C in COCC=CCS 399, Br-H in Br (hydrogen bromide) 365
Formed: C-Br in SCBr 261, C-H in C=CCOC 465
ΔH = 764 - 726 = 38 kJ/mol

FC(F)(F)C=CCS + F (hydrogen fluoride) -> FCC=CC(F)(F)F + S (hydrogen sulfide)
Broken: C-S in FC(F)(F)C=CCS 253, F-H in F (hydrogen fluoride) 570
Formed: C-F in FCC=CC(F)(F)F 408, S-H in S (hydrogen sulfide) 380
ΔH = 823 - 788 = 35 kJ/mol

NC(=O)C=CCS + CCl (chloromethane) -> CC=CC(N)=O + SCCl
Broken: C-C in NC(=O)C=CCS 398, C-Cl in CCl (chloromethane) 350
Formed: C-C in CC=CC(N)=O 428, C-Cl in SCCl 318
ΔH = 748 - 746 = 2 kJ/mol